# Bond dissociation enthalpies, computed (isolated molecules, 298.15 K, from a machine-learned potential, ±0.4 kcal/mol)

## C=CCC(=N)N

bond: radicals formed; bond dissociation enthalpy (kcal/mol)
C-C: [CH2]C=C (allyl radical) + N=[C]N; 75.6
C-H: C=C[CH]C(=N)N + [H] (hydrogen atom); 84.3
C-C: [CH]=C (vinyl radical) + [CH2]C(=N)N; 94.2
N-H: C=CCC(=[N])N + [H] (hydrogen atom); 95.8
C-N: C=CC[C]=N + [NH2] (amino radical); 97.9
N-H: C=CCC([NH])=N + [H] (hydrogen atom); 101.0
C-H: C=[C]CC(=N)N + [H] (hydrogen atom); 108.4
C-H: [CH]=CCC(=N)N + [H] (hydrogen atom); 111.4

## C=CC=NC#CC

C-H: [CH2]C#CN=CC=C + [H] (hydrogen atom); 85.5
C-H: C=[C]C=NC#CC + [H] (hydrogen atom); 100.3
C-H: C=C[C]=NC#CC + [H] (hydrogen atom); 100.4
C-C: [CH]=C (vinyl radical) + [CH]=NC#CC; 107.5
C-N: C=CC=[N] + [C]#CC; 109.5
C-H: [CH]=CC=NC#CC + [H] (hydrogen atom); 112.0
C-C: [C]#CN=CC=C + [CH3] (methyl radical); 113.2